## Vibrations (calculated, isolated molecules, harmonic)

### Fc1ccc(Cl)[nH]1, C4H3ClFN

Vibrational wavenumbers, cm⁻¹: 179, 243, 300, 374, 449, 482, 600, 644, 674, 764, 828, 958, 1015, 1049, 1153, 1251, 1286, 1425, 1491, 1539, 1650, 3272, 3286, 3687
Zero-point energy: 171 kJ/mol
Entropy at 298.15 K (vibrations below 60 cm^-1 counted as 60): 327.7 J/(mol K)
Rotational constants (GHz): 6.327, 1.336, 1.103

### Fc1ccc(OC(F)(F)F)[nH]1, C5H3F4NO

Vibrational wavenumbers, cm⁻¹: 24, 66, 96, 244, 278, 340, 362, 370, 434, 510, 545, 604, 636, 644, 659, 700, 764, 781, 836, 908, 1010, 1018, 1060, 1212, 1228, 1252, 1258, 1301, 1310, 1457, 1500, 1597, 1662, 3276, 3288, 3684
Zero-point energy: 221 kJ/mol
Entropy at 298.15 K (vibrations below 60 cm^-1 counted as 60): 400.1 J/(mol K)
Rotational constants (GHz): 2.810, 0.625, 0.572

### N#CCc1ccc(-c2ccc(N)cc2)[nH]1, C12H11N3

Vibrational wavenumbers, cm⁻¹: 23, 43, 66, 77, 123, 172, 248, 276, 278, 319, 349, 357, 390, 414, 461, 487, 504, 528, 605, 625, 639, 648, 683, 736, 740, 784, 827, 834, 845, 852, 936, 940, 950, 953, 970, 1010, 1031, 1056, 1090, 1092, 1147, 1202, 1219, 1242, 1276, 1309, 1310, 1322, 1338, 1358, 1425, 1470, 1478, 1489, 1524, 1576, 1624, 1640, 1660, 1678, 2298, 3046, 3110, 3167, 3173, 3184, 3193, 3244, 3259, 3568, 3650, 3670
Zero-point energy: 543 kJ/mol
Entropy at 298.15 K (vibrations below 60 cm^-1 counted as 60): 479.7 J/(mol K)
Rotational constants (GHz): 1.421, 0.292, 0.245